Tautomers (calculated, isolated molecules, 298.15 K, from a machine-learned potential, ±2 kJ/mol)

tautomer A,tautomer B,ΔH (A to B) (kJ/mol),ΔG (A to B) (kJ/mol),B at equilibrium (%)
CC(=O)CCCCCC=O,CC(=O)CCCCC=CO,36.2,37.1,<1
CC(=O)CCCCCC=O,C=C(O)CCCCC=CO,84.7,95.4,<1
CC(=O)CCCCCC=O,CC(O)=CCCCC=CO,70.7,78.8,<1
CC(=O)CCCCCC=O,CC(O)=CCCCCC=O,47.4,53.0,<1
CC(=O)CCCCCCc1ccccc1,CC(O)=CCCCCCc1ccccc1,46.2,47.1,<1
CC(=O)CCCCCCc1ccccc1,C=C(O)CCCCCCc1ccccc1,44.0,49.6,<1
CC(=O)CCCCCCl,C=C(O)CCCCCCl,50.5,53.5,<1
CC(=O)CCCCCCl,CC(O)=CCCCCCl,42.8,47.8,<1
CC(=O)CCCCCN(C)C,CC(O)=CCCCCN(C)C,23.9,28.1,<1
CC(=O)CCCCCN(C)C,C=C(O)CCCCCN(C)C,46.6,52.6,<1
CC(=O)CCCCCNC(C)=O,CC(O)=CCCCCN=C(C)O,81.8,86.9,<1
CC(=O)CCCCCNC(C)=O,C=C(O)NCCCCCC(C)=O,106.9,110.8,<1
CC(=O)CCCCCNC(C)=O,CC(=O)NCCCCC=C(C)O,49.1,57.9,<1
CC(=O)CCCCCNC(C)=O,C=C(O)CCCCCN=C(C)O,114.5,117.0,<1
CC(=O)CCCCCS,C=C(O)CCCCCS,54.3,53.1,<1
CC(=O)CCCCCS,CC(O)=CCCCCS,43.6,45.8,<1